**Dissociation curves (computed, gas phase, molecules kept rigid in the shapes that they have in contact, zero with the same shapes far apart, ±0.4 kJ/mol)**

N (ammonia) and CC(N)=O (acetamide), N···H:

distance (Å),interaction energy (kJ/mol)
1.66,-17
1.86,-33
2.06,-37
2.26,-35
2.46,-30
2.76,-23
3.06,-17
3.56,-10
4.06,-6
5.06,-2
6.06,-1
8.06,0

NC(N)=O (urea) and NN (hydrazine), H···N:

distance (Å),interaction energy (kJ/mol)
1.60,-18
1.80,-40
2.00,-45
2.20,-42
2.40,-36
2.70,-27
3.00,-20
3.50,-11
4.00,-7
5.00,-3
6.00,-1
8.00,0

N#CCC#[N+][O-] and Br (hydrogen bromide), N···Br:

distance (Å),interaction energy (kJ/mol)
3.01,-8
3.21,-18
3.41,-20
3.61,-19
3.81,-16
4.11,-12
4.41,-9
4.91,-6
5.41,-4
6.41,-2
7.41,-1
9.41,0

OC[C@@H]1CS1 and C=C (ethylene), C···C:

distance (Å),interaction energy (kJ/mol)
3.25,-5
3.45,-10
3.65,-11
3.85,-11
4.05,-9
4.35,-7
4.65,-5
5.15,-3
5.65,-2
6.65,-1
7.65,0
9.65,0